## Enthalpies of homolysis of O=CCOCCc1ccccc1, computed (isolated molecules, 298.15 K, ±2 kJ/mol)

bond: radicals formed | enthalpy of homolysis (kJ/mol)
C-H: O=CCOCCc1cc[c]cc1 + hydrogen atom, [H] | 472.7
C-H: O=CCOCCc1c[c]ccc1 + hydrogen atom, [H] | 471.3
C-H: O=CCOCCc1[c]cccc1 + hydrogen atom, [H] | 470.8
C-C: [CH2]COCC=O + phenyl radical, [c]1ccccc1 | 433.7
C-H: O=CCO[CH]Cc1ccccc1 + hydrogen atom, [H] | 401.4
C-H: O=CCOC[CH]c1ccccc1 + hydrogen atom, [H] | 373.7
C-H: O=[C]COCCc1ccccc1 + hydrogen atom, [H] | 371.5
C-O: [O]CC=O + [CH2]Cc1ccccc1 | 363.6
C-H: O=C[CH]OCCc1ccccc1 + hydrogen atom, [H] | 346.7
C-C: formyl radical, [CH]=O + [CH2]OCCc1ccccc1 | 328.2
C-O: [CH2]C=O + [O]CCc1ccccc1 | 321.4
C-C: [CH2]OCC=O + benzyl radical, [CH2]c1ccccc1 | 315.1